**Bond lengths and angles, computed (gas phase, atoms numbered as in the SMILES, hydrogens last)**

CN(CBr)CC[C@@H]1CNC[C@H]1SCNN

bond: length (Å)
C1-N2: 1.455
N2-C3: 1.392
C3-Br4: 2.045
N2-C5: 1.463
C5-C6: 1.522
C6-C7: 1.517
C7-C8: 1.523
C8-N9: 1.460
N9-C10: 1.471
C10-C11: 1.543
C11-S12: 1.810
S12-C13: 1.837
C13-N14: 1.438
N14-N15: 1.428
C11-C7: 1.533
C1-H16: 1.089
C1-H17: 1.095
C1-H18: 1.088
C3-H19: 1.083
C3-H20: 1.082
C5-H21: 1.091
C5-H22: 1.095
C6-H23: 1.093
C6-H24: 1.093
C7-H25: 1.092
C8-H26: 1.101
C8-H27: 1.090
N9-H28: 1.009
C10-H29: 1.090
C10-H30: 1.094
C11-H31: 1.093
C13-H32: 1.086
C13-H33: 1.090
N14-H34: 1.017
N15-H35: 1.016
N15-H36: 1.009

angle: value (degrees)
C1-N2-C3: 114.1
C1-N2-C5: 113.0
C3-N2-C5: 115.3
N2-C3-Br4: 114.5
N2-C5-C6: 111.2
C5-C6-C7: 112.0
C6-C7-C8: 116.0
C6-C7-C11: 114.3
C8-C7-C11: 101.0
C7-C8-N9: 101.6
C8-N9-C10: 107.2
N9-C10-C11: 104.7
C10-C11-S12: 115.2
C10-C11-C7: 104.6

CN(CC#N)C[P@@](C)Oc1nnn(CS[C@@H]2CCN[C@H](O)CC2)n1

bond: length (Å)
C1-N2: 1.457
N2-C3: 1.456
C3-C4: 1.466
C4#N5: 1.156
N2-C6: 1.460
C6-P7: 1.848
P7-C8: 1.816
P7-O9: 1.695
O9-C10: 1.329
C10:N11: 1.349
N11:N12: 1.316
N12:N13: 1.316
N13-C14: 1.450
C14-S15: 1.798
S15-C16: 1.823
C16-C17: 1.531
C17-C18: 1.525
C18-N19: 1.467
N19-C20: 1.438
C20-O21: 1.435
C20-C22: 1.522
C22-C23: 1.528
N13:N24: 1.328
N24:C10: 1.326
C23-C16: 1.533
C1-H25: 1.087
C1-H26: 1.088
C1-H27: 1.099
C3-H28: 1.090
C3-H29: 1.100
C6-H30: 1.099
C6-H31: 1.090
C8-H32: 1.088
C8-H33: 1.091
C8-H34: 1.089
C14-H35: 1.087
C14-H36: 1.086
C16-H37: 1.092
C17-H38: 1.090
C17-H39: 1.094
C18-H40: 1.091
C18-H41: 1.089
N19-H42: 1.009
C20-H43: 1.093
O21-H44: 0.960
C22-H45: 1.092
C22-H46: 1.094
C23-H47: 1.092
C23-H48: 1.089

angle: value (degrees)
C1-N2-C3: 110.9
C1-N2-C6: 111.6
C3-N2-C6: 109.2
N2-C3-C4: 111.2
C3-C4-N5: 179.3
N2-C6-P7: 107.2
C6-P7-C8: 98.8
C6-P7-O9: 99.5
C8-P7-O9: 95.5
P7-O9-C10: 116.5
O9-C10-N11: 123.9
O9-C10-N24: 122.6
N11-C10-N24: 113.5
C10-N11-N12: 105.3